**Conformers, calculated (gas phase, atoms numbered as in the SMILES, hydrogens last, from a machine-learned potential, ±0.4 kJ/mol)**

CC(C)(C)c1cocc1Cc1ccccc1

conformer	shape	relative energy (kJ/mol)
1	C1-C2-C5-C6 -16°; C8-C9-C10-C11 -114°; C9-C10-C11-C12 -135°	0.0
2	C1-C2-C5-C6 128°; C8-C9-C10-C11 10°; C9-C10-C11-C12 86°	1.0
3	C1-C2-C5-C6 -113°; C8-C9-C10-C11 -97°; C9-C10-C11-C12 26°	1.1

CSN1C[C@H](Cl)CC1=O

conformer	shape	relative energy (kJ/mol)
1	C1-S2-N3-C4 100°	0.0
2	C1-S2-N3-C4 94°	0.8
3	C1-S2-N3-C4 -108°	2.6

Clc1cccc(/C=C/C2CCC2)c1

conformer	shape	relative energy (kJ/mol)
1	C5-C6-C7-C8 170°; C7-C8-C9-C10 -129°	0.0
2	C5-C6-C7-C8 14°; C7-C8-C9-C10 129°	0.4
3	C5-C6-C7-C8 169°; C7-C8-C9-C10 11°	1.9
4	C5-C6-C7-C8 172°; C7-C8-C9-C10 -132°	4.2
5	C5-C6-C7-C8 17°; C7-C8-C9-C10 -6°	7.0

Clc1cccc(/C=C\C2CCC2)c1

conformer	shape	relative energy (kJ/mol)
1	C5-C6-C7-C8 41°; C7-C8-C9-C10 -111°	0.0
2	C5-C6-C7-C8 -146°; C7-C8-C9-C10 146°	3.6
3	C5-C6-C7-C8 36°; C7-C8-C9-C10 155°	4.4
4	C5-C6-C7-C8 -27°; C7-C8-C9-C10 -56°	8.8
5	C5-C6-C7-C8 -112°; C7-C8-C9-C10 -84°	17.4